Electron affinities of radicals (computed, isolated molecules, 298.15 K, ±0.5 kcal/mol)

| radical | anion | electron affinity (kcal/mol) |
| --- | --- | --- |
| FC1=Cc2cccc(C3CC3)c2[N]1 | Fc1cc2cccc(C3CC3)c2[n-]1 | 61.4 |
| [NH]c1cc(N)cc(C=O)c1 | [NH-]c1cc(N)cc(C=O)c1 | 45.6 |